**Reaction thermochemistry (computed, isolated molecules, 298.15 K, machine-learned potential, ±0.6 kcal/mol)**

| reaction | reaction enthalpy (kcal/mol) |
| --- | --- |
| COCC(O)CS(C)(=O)=O ⇌ COCC(=O)CS(C)(=O)=O + [H][H] | 19.4 |
| COCC(O)CS(C)(=O)=O ⇌ COC=CCS(C)(=O)=O + O | 8.2 |
| COCC(O)CS(C)(=O)=O + ClCl ⇌ COCC(O)(Cl)CS(C)(=O)=O + Cl | -32.2 |
| COCC(O)CS(C)(=O)=O ⇌ COCC=CS(C)(=O)=O + O | 14.8 |
| C=Cc1cnc(S(C)(=O)=O)nc1 + [H][H] ⇌ CCc1cnc(S(C)(=O)=O)nc1 | -29.3 |
| C=Cc1cnc(S(C)(=O)=O)nc1 + BrBr ⇌ CS(=O)(=O)c1ncc(C(Br)CBr)cn1 | -24.9 |
| C=Cc1cnc(S(C)(=O)=O)nc1 + ClCl ⇌ C=Cc1cnc(S(=O)(=O)CCl)nc1 + Cl | -22.7 |
| C=Cc1cnc(S(C)(=O)=O)nc1 + Cl ⇌ CC(Cl)c1cnc(S(C)(=O)=O)nc1 | -13.4 |
| O=C(O)COC(=O)O + C ⇌ CC(=O)O + COC(=O)O | 0.6 |
| O=C(O)COC(=O)O + CN ⇌ CNC(=O)COC(=O)O + O | -8.7 |
| O=C(O)COC(=O)O + C ⇌ CCOC(=O)O + O=CO | 5.0 |
| O=C(O)COC(=O)O + CO ⇌ COC(=O)OCC(=O)O + O | -4.9 |
| CC(=O)C1NC(=O)C1C(N)=O + C#N ⇌ CC(O)(C#N)C1NC(=O)C1C(N)=O | -13.0 |
| CC(=O)C1NC(=O)C1C(N)=O + C ⇌ CC + NC(=O)C1C(=O)NC1C=O | 11.2 |
| CC(=O)C1NC(=O)C1C(N)=O + CN ⇌ CN=C(C)C1NC(=O)C1C(N)=O + O | -2.6 |
| CC(=O)C1NC(=O)C1C(N)=O + C ⇌ CC(=O)C1NC(=O)C1C + NC=O | 10.5 |
| NC(=O)CNCBr + C ⇌ CCNCBr + NC=O | 7.6 |
| NC(=O)CNCBr + Cl ⇌ NC(=O)CNCCl + Br | 2.4 |
| NC(=O)CNCBr + O ⇌ N + O=C(O)CNCBr | 1.2 |
| NC(=O)CNCBr + ClCl ⇌ NC(=O)CNC(Cl)Br + Cl | -26.5 |
| O=[N+]([O-])CNCCO + C ⇌ CCNC[N+](=O)[O-] + CO | 6.5 |
| O=[N+]([O-])CNCCO + C ⇌ CCO + CNC[N+](=O)[O-] | 5.4 |
| O=[N+]([O-])CNCCO + ClCl ⇌ O=[N+]([O-])C(Cl)NCCO + Cl | -25.5 |
| O=[N+]([O-])CNCCO + ClCl ⇌ O=[N+]([O-])CNC(Cl)CO + Cl | -32.3 |